Calculated conformers (isolated molecules, atoms numbered as in the SMILES, hydrogens last, ±0.1 kcal/mol)

c1cnc2c(c1)CCCCC[C@H]2NC1CCCCC1:

conformer,shape,energy above the lowest (kcal/mol)
1,C11-C12-N13-C14 -154°; C12-N13-C14-C15 -61°,0.00
2,C11-C12-N13-C14 -172°; C12-N13-C14-C15 -91°; N13 on C14 axial,1.83
3,C11-C12-N13-C14 174°; C12-N13-C14-C15 63°,3.12
4,C11-C12-N13-C14 -61°; C12-N13-C14-C15 177°,3.13
5,C11-C12-N13-C14 -177°; C12-N13-C14-C15 176°,3.50

C=CCc1ccc(O)s1:

conformer,shape,energy above the lowest (kcal/mol)
1,C1-C2-C3-C4 -122°; C2-C3-C4-C5 -125°; C6-C7-O8-H17 3°,0.00
2,C1-C2-C3-C4 -121°; C2-C3-C4-C5 -124°; C6-C7-O8-H17 -176°,0.24
3,C1-C2-C3-C4 -6°; C2-C3-C4-C5 99°; C6-C7-O8-H17 -1°,0.25
4,C1-C2-C3-C4 7°; C2-C3-C4-C5 -99°; C6-C7-O8-H17 -176°,0.54
5,C1-C2-C3-C4 -121°; C2-C3-C4-C5 78°; C6-C7-O8-H17 0°,0.93

C=C[C@H](C[C@@H](C=C)[Si](C)(C)C)SC:

conformer,shape,energy above the lowest (kcal/mol)
1,C1-C2-C3-C4 -126°; C2-C3-C4-C5 65°; C3-C4-C5-C6 64°; C4-C5-C6-C7 -132°; C4-C5-Si8-C9 -63°,0.00
2,C1-C2-C3-C4 -116°; C2-C3-C4-C5 69°; C3-C4-C5-C6 65°; C4-C5-C6-C7 -132°; C4-C5-Si8-C9 177°,1.97
3,C1-C2-C3-C4 -117°; C2-C3-C4-C5 66°; C3-C4-C5-C6 66°; C4-C5-C6-C7 21°; C4-C5-Si8-C9 -58°,2.72
4,C1-C2-C3-C4 -128°; C2-C3-C4-C5 142°; C3-C4-C5-C6 54°; C4-C5-C6-C7 -129°; C4-C5-Si8-C9 51°,2.85
5,C1-C2-C3-C4 -117°; C2-C3-C4-C5 -180°; C3-C4-C5-C6 171°; C4-C5-C6-C7 17°; C4-C5-Si8-C9 80°,3.48

O=C(O)[C@H](CCc1ccccc1)C1CC1:

conformer,shape,energy above the lowest (kcal/mol)
1,O1-C2-O3-H16 2°; O1-C2-C4-C5 39°; C2-C4-C5-C6 67°; C4-C5-C6-C7 64°; C5-C6-C7-C8 -100°,0.00
2,O1-C2-O3-H16 -1°; O1-C2-C4-C5 -118°; C2-C4-C5-C6 61°; C4-C5-C6-C7 65°; C5-C6-C7-C8 80°,0.09
3,O1-C2-O3-H16 1°; O1-C2-C4-C5 41°; C2-C4-C5-C6 64°; C4-C5-C6-C7 62°; C5-C6-C7-C8 -105°,1.30
4,O1-C2-O3-H16 -1°; O1-C2-C4-C5 -124°; C2-C4-C5-C6 172°; C4-C5-C6-C7 -62°; C5-C6-C7-C8 -54°,1.48
5,O1-C2-O3-H16 3°; O1-C2-C4-C5 -132°; C2-C4-C5-C6 66°; C4-C5-C6-C7 -72°; C5-C6-C7-C8 -72°,1.50

CC(=O)c1cc(O)cc(N(C)C)c1:

conformer,shape,energy above the lowest (kcal/mol)
1,C1-C2-C4-C5 179°; C5-C6-O7-H18 0°; C8-C9-N10-C11 -17°,0.00
2,C1-C2-C4-C5 -2°; C5-C6-O7-H18 -1°; C8-C9-N10-C11 -16°,0.29
3,C1-C2-C4-C5 1°; C5-C6-O7-H18 180°; C8-C9-N10-C11 165°,0.40
4,C1-C2-C4-C5 179°; C5-C6-O7-H18 -179°; C8-C9-N10-C11 164°,1.23

Oc1cccc(/C=C/CF)c1:

conformer,shape,energy above the lowest (kcal/mol)
1,H12-O1-C2-C3 180°; C5-C6-C7-C8 -174°; C7-C8-C9-F10 -123°,0.00
2,H12-O1-C2-C3 0°; C5-C6-C7-C8 9°; C7-C8-C9-F10 -122°,0.06
3,H12-O1-C2-C3 0°; C5-C6-C7-C8 172°; C7-C8-C9-F10 1°,0.18